**Enthalpies of isomers of C10H9F, computed (isolated molecules, 298.15 K, machine-learned potential, ±0.9 kJ/mol)**

isomer	relative enthalpy (kJ/mol)
F/C=C\C=C\c1ccccc1	0
F/C=C/C=C/c1ccccc1	2
F/C=C\C=C/c1ccccc1	9
F/C=C/C=C\c1ccccc1	11